Computed heats of reaction (gas phase, 298.15 K, machine-learned potential, ±0.03 eV):

reaction: type | ΔH (eV)
- CON=Cc1ccco1 + [H][H] (hydrogen) → CONCc1ccco1: hydrogenation of the C=N bond | -0.496
- CON=Cc1ccco1 + C (methane) → C=NOC + Cc1ccco1 (2-methylfuran): exchange of groups with methane | 0.330
- CON=Cn1ccnc1 + O[N+](=O)[O-] (nitric acid) → CON=Cn1cncc1[N+](=O)[O-] + O (water): nitration of the aromatic ring with nitric acid | -1.016
- CON=Cn1ccnc1 + [H][H] (hydrogen) → CONCn1ccnc1: hydrogenation of the C=N bond | -0.674
- CONc1ccccc1 + ClCl (chlorine) → CONc1cccc(Cl)c1 + Cl (hydrogen chloride): chlorination of the aromatic ring | -1.289
- CONc1ccccc1 + ClCl (chlorine) → CONc1ccc(Cl)cc1 + Cl (hydrogen chloride): chlorination of the aromatic ring | -1.267
- CONc1ncon1 + ClCl (chlorine) → CONc1noc(Cl)n1 + Cl (hydrogen chloride): chlorination of the aromatic ring | -1.102
- CONc1ncon1 + O[N+](=O)[O-] (nitric acid) → CONc1noc([N+](=O)[O-])n1 + O (water): nitration of the aromatic ring with nitric acid | -0.672